# Enthalpies of homolysis, calculated (isolated molecules, 298.15 K, some bonds left out, machine-learned potential, ±0.5 kcal/mol)

## C#Cc1c[nH]c(O)n1

| bond | radicals formed | enthalpy of homolysis (kcal/mol) |
| --- | --- | --- |
| C-C | [C]#C + Oc1n[c]c[nH]1 | 145.0 |
| C-O | C#Cc1c[nH][c]n1 + hydroxyl radical, [OH] | 119.6 |
| C-H | [C]#Cc1c[nH]c(O)n1 + hydrogen atom, [H] | 126.8 |
| C-H | C#Cc1[c][nH]c(O)n1 + hydrogen atom, [H] | 121.5 |
| N-H | C#CC1=C[N]C(O)=N1 + hydrogen atom, [H] | 85.6 |
| O-H | C#Cc1c[nH]c([O])n1 + hydrogen atom, [H] | 79.0 |

## C#Cc1c[nH]c(S)n1

| bond | radicals formed | enthalpy of homolysis (kcal/mol) |
| --- | --- | --- |
| C-C | [C]#C + Sc1n[c]c[nH]1 | 144.5 |
| C-S | C#Cc1c[nH][c]n1 + sulfanyl radical, [SH] | 91.7 |
| C-H | [C]#Cc1c[nH]c(S)n1 + hydrogen atom, [H] | 127.9 |
| C-H | C#Cc1[c][nH]c(S)n1 + hydrogen atom, [H] | 121.0 |
| N-H | C#CC1=C[N]C(S)=N1 + hydrogen atom, [H] | 85.3 |
| S-H | C#Cc1c[nH]c([S])n1 + hydrogen atom, [H] | 76.4 |

## C#Cc1nc(C)c[nH]1

| bond | radicals formed | enthalpy of homolysis (kcal/mol) |
| --- | --- | --- |
| C-C | [C]#C + Cc1c[nH][c]n1 | 142.9 |
| C-C | C#Cc1n[c]c[nH]1 + methyl radical, [CH3] | 109.8 |
| C-H | [C]#Cc1nc(C)c[nH]1 + hydrogen atom, [H] | 126.3 |
| C-H | C#Cc1nc([CH2])c[nH]1 + hydrogen atom, [H] | 91.4 |
| C-H | C#Cc1nc(C)[c][nH]1 + hydrogen atom, [H] | 120.2 |

## C#Cc1nc(F)c[nH]1

| bond | radicals formed | enthalpy of homolysis (kcal/mol) |
| --- | --- | --- |
| C-C | [C]#C + Fc1c[nH][c]n1 | 143.7 |
| C-F | C#Cc1n[c]c[nH]1 + fluorine atom, [F] | 129.2 |
| C-H | [C]#Cc1nc(F)c[nH]1 + hydrogen atom, [H] | 127.1 |
| C-H | C#Cc1nc(F)[c][nH]1 + hydrogen atom, [H] | 122.4 |
| N-H | C#CC1=NC(F)=C[N]1 + hydrogen atom, [H] | 89.5 |

## C#Cc1nc(O)c[nH]1

| bond | radicals formed | enthalpy of homolysis (kcal/mol) |
| --- | --- | --- |
| C-C | [C]#C + Oc1c[nH][c]n1 | 144.0 |
| C-O | C#Cc1n[c]c[nH]1 + hydroxyl radical, [OH] | 117.4 |
| C-H | [C]#Cc1nc(O)c[nH]1 + hydrogen atom, [H] | 123.6 |
| O-H | C#Cc1nc([O])c[nH]1 + hydrogen atom, [H] | 84.0 |
| C-H | C#Cc1nc(O)[c][nH]1 + hydrogen atom, [H] | 117.8 |
| N-H | C#CC1=NC(O)=C[N]1 + hydrogen atom, [H] | 85.0 |

## C#Cc1nc(S)c[nH]1

| bond | radicals formed | enthalpy of homolysis (kcal/mol) |
| --- | --- | --- |
| C-C | [C]#C + Sc1c[nH][c]n1 | 142.6 |
| C-S | C#Cc1n[c]c[nH]1 + sulfanyl radical, [SH] | 92.0 |
| C-H | [C]#Cc1nc(S)c[nH]1 + hydrogen atom, [H] | 125.6 |
| S-H | C#Cc1nc([S])c[nH]1 + hydrogen atom, [H] | 78.4 |
| C-H | C#Cc1nc(S)[c][nH]1 + hydrogen atom, [H] | 121.2 |
| N-H | C#CC1=NC(S)=C[N]1 + hydrogen atom, [H] | 86.4 |

## C=Cc1c[nH]c(F)n1

| bond | radicals formed | enthalpy of homolysis (kcal/mol) |
| --- | --- | --- |
| C-C | vinyl radical, [CH]=C + Fc1n[c]c[nH]1 | 123.9 |
| C-F | C=Cc1c[nH][c]n1 + fluorine atom, [F] | 129.4 |
| C-H | [CH]=Cc1c[nH]c(F)n1 + hydrogen atom, [H] | 112.7 |
| C-H | C=[C]c1c[nH]c(F)n1 + hydrogen atom, [H] | 107.1 |
| C-H | C=Cc1[c][nH]c(F)n1 + hydrogen atom, [H] | 120.8 |
| N-H | C=CC1=C[N]C(F)=N1 + hydrogen atom, [H] | 85.1 |

## C=Cc1c[nH]c(O)n1

| bond | radicals formed | enthalpy of homolysis (kcal/mol) |
| --- | --- | --- |
| C-C | vinyl radical, [CH]=C + Oc1n[c]c[nH]1 | 123.9 |
| C-O | C=Cc1c[nH][c]n1 + hydroxyl radical, [OH] | 119.5 |
| C-H | [CH]=Cc1c[nH]c(O)n1 + hydrogen atom, [H] | 112.7 |
| C-H | C=[C]c1c[nH]c(O)n1 + hydrogen atom, [H] | 106.6 |
| C-H | C=Cc1[c][nH]c(O)n1 + hydrogen atom, [H] | 120.8 |
| N-H | C=CC1=C[N]C(O)=N1 + hydrogen atom, [H] | 83.8 |
| O-H | C=Cc1c[nH]c([O])n1 + hydrogen atom, [H] | 77.5 |